# Computed enthalpies of isomers (isolated molecules, 298.15 K)

## C11H8OS (±2 kJ/mol)

isomer: enthalpy above the lowest of these (kJ/mol)
O=C(c1ccccc1)c1ccsc1: 0
C#Cc1ccc2cc(SC)oc2c1: 176

## C14H21BN4O4 (±4 kJ/mol)

CC(=O)N[C@@H]1C[C@@H](N(C)c2ccncn2)[C@](B(O)O)(C(C)=O)C1: 0
CCc1[nH]cc(C(C)(C)CCB(O)O)c1C(=O)Nc1cnno1: 155

## C7H12BrNO2 (±0.9 kJ/mol)

CC(=O)O[C@@H]1CCC[C@H](Br)N1: 0
CC(=O)O[C@@H]1CCC[C@@H](Br)N1: 26

## C10H19Cl (±0.9 kJ/mol)

CC(C)(C)[C@@H]1CCC[C@H](Cl)C1: 0
CC(C)(C)[C@@H]1CCC[C@@H](Cl)C1: 2